Acidities of CC(Cc1ccccc1)C(=O)N=[N+]=[N-] (calculated, isolated molecules, 298.15 K, machine-learned potential, ±2 kJ/mol):

| ion formed | atom | deprotonation enthalpy (kJ/mol) |
| --- | --- | --- |
| C[C-](Cc1ccccc1)C(=O)N=[N+]=[N-] | C | 1475.6 |